# Computed bonds broken and formed (isolated molecules, 298.15 K, bond dissociation enthalpies in kJ/mol, ±2 kJ/mol)

NC(=O)C(N)C(=O)OCC(F)(F)F + CCl -> CNC(=O)C(N)C(=O)OCC(F)(F)F + Cl: ΔH -10.6 kJ/mol
  broken: N-H in NC(=O)C(N)C(=O)OCC(F)(F)F 486.3, C-Cl in CCl 349.7
  formed: N-C in CNC(=O)C(N)C(=O)OCC(F)(F)F 415.5, H-Cl in Cl 431.1

CC(C)(C)C1CCCO1 + ClCl -> CC(C)(C)C1CC(Cl)CO1 + Cl: ΔH -127.6 kJ/mol
  broken: C-H in CC(C)(C)C1CCCO1 409.8, Cl-Cl in ClCl 242.0
  formed: C-Cl in CC(C)(C)C1CC(Cl)CO1 348.3, H-Cl in Cl 431.1

CC(=O)C1CCC(N)CC1 + BrBr -> NBr + CC(=O)C1CCC(Br)CC1: ΔH 36.6 kJ/mol
  broken: N-C in CC(=O)C1CCC(N)CC1 363.9, Br-Br in BrBr 192.5
  formed: N-Br in NBr 217.8, C-Br in CC(=O)C1CCC(Br)CC1 302.0